# Computed tautomers (isolated molecules, 298.15 K, machine-learned potential, ±0.6 kcal/mol)

| tautomer A | tautomer B | ΔH (A to B) (kcal/mol) | ΔG (A to B) (kcal/mol) | B at equilibrium (%) |
| --- | --- | --- | --- | --- |
| CC(=O)C(=O)CC(=O)c1cccs1 | C=C(O)C(O)=CC(=O)c1cccs1 | 5.0 | 6.6 | <1 |
| CC(=O)C(=O)CC(=O)c1cccs1 | C=C(O)C(=O)CC(=O)c1cccs1 | 4.8 | 6.2 | <1 |
| CC(=O)C(=O)CC(=O)c1cccs1 | CC(=O)C(=O)C=C(O)c1cccs1 | -2.7 | -1.8 | 96 |
| CC(=O)C(=O)CC(=O)c1cccs1 | CC(=O)C(O)=CC(=O)c1cccs1 | -4.0 | -3.0 | >99 |